Proton affinities (computed, gas phase, 298.15 K, from a machine-learned potential, ±2 kJ/mol)

CC(=O)c1cocc1C(N)=O

| ion formed | atom | proton affinity (kJ/mol) |
| --- | --- | --- |
| CC(=O)c1cocc1C(N)=[OH+] | O | 927 |

CCC(Br)B(O)O

| ion formed | atom | proton affinity (kJ/mol) |
| --- | --- | --- |
| CCC(Br)B(O)[OH2+] | O | 756 |

COc1coc(C(C)(C)C)n1

| ion formed | atom | proton affinity (kJ/mol) |
| --- | --- | --- |
| COc1coc(C(C)(C)C)[nH+]1 | N | 932 |
| C[OH+]c1coc(C(C)(C)C)n1 | O | 775 |

N=C(CCl)CC(N)=O

| ion formed | atom | proton affinity (kJ/mol) |
| --- | --- | --- |
| NC(=O)CC(=[NH2+])CCl | N | 943 |
| N=C(CCl)CC(N)=[OH+] | O | 890 |

CCNS(=O)(=O)CCN

| ion formed | atom | proton affinity (kJ/mol) |
| --- | --- | --- |
| CCNS(=O)(=O)CC[NH3+] | N | 934 |